Electron affinities of radicals (computed, isolated molecules, 298.15 K, ±2 kJ/mol)

radical: anion, electron affinity (kJ/mol)
[NH]CNC(=O)CCl: [NH-]CNC(=O)CCl, 150
NCNC(=O)[CH]Cl: NCNC(=O)[CH-]Cl, 180
CSN1CCC(C(=O)O)[CH]C1=O: CSN1CCC(C(=O)O)[CH-]C1=O, 192
CSN1CC[C](C(=O)O)CC1=O: CSN1CC[C-](C(=O)O)CC1=O, 198
COc1[nH]ncc1C([NH])=O: COc1[nH]ncc1C([NH-])=O, 293
NC[N]C(=O)CCl: NC[N-]C(=O)CCl, 305
COC1=C(C(N)=O)C=N[N]1: COc1[n-]ncc1C(N)=O, 308
CSN1CCC(C([O])=O)CC1=O: CSN1CCC(C(=O)[O-])CC1=O, 383